Computed proton affinities (isolated molecules, 298.15 K, machine-learned potential, ±0.5 kcal/mol):

CC(=O)ON=CC1CO1:

ion formed: atom, proton affinity (kcal/mol)
- CC(=O)O[NH+]=CC1CO1: N, 209.1
- CC(=[OH+])ON=CC1CO1: O, 203.7
- CC(=O)[OH+]N=CC1CO1: O, 187.4

CC(=O)ON=CCF:

- CC(=O)O[NH+]=CCF: N, 205.5

CC(=O)ON=CCN:

- CC(=O)ON=CC[NH3+]: N, 218.5
- CC(=O)O[NH+]=CCN: N, 217.1